# Enthalpies of isomers of C17H32N2O2S, computed (gas phase, 298.15 K, from a machine-learned potential, ±1.3 kJ/mol)

| isomer | ΔH relative to the lowest isomer listed (kJ/mol) |
| --- | --- |
| CC(C)[C@H]1C[C@@H](NC[C@H]2OCC[C@H]2NO)CC[C@@H]2SCC[C@@H]21 | 0 |
| CC(C)[C@H]1C[C@@H](NC[C@H]2OCC[C@@H]2NO)CC[C@H]2SCC[C@H]21 | 20 |
| CC(C)[C@H]1C[C@@H](NC[C@H]2OCC[C@@H]2NO)CC[C@@H]2SCC[C@H]21 | 22 |
| CC(C)[C@H]1C[C@H](NC[C@@H]2OCC[C@H]2NO)CC[C@@H]2SCC[C@@H]21 | 23 |